Computed heats of reaction (gas phase, 298.15 K, ±3 kJ/mol)

reaction: heat of reaction (kJ/mol); ΔG (kJ/mol)
CCc1c[nH]c(N(C)C)n1 + methane, C → ethane, CC + Cc1c[nH]c(N(C)C)n1: 11; 7
CCc1c[nH]c(N(C)C)n1 + chlorine, ClCl → CC(Cl)c1c[nH]c(N(C)C)n1 + hydrogen chloride, Cl: -130; -126
CCc1c[nH]c(N(C)C)n1 + nitric acid, O[N+](=O)[O-] → CCc1nc(N(C)C)[nH]c1[N+](=O)[O-] + water, O: -139; -133
CCc1c[nH]c(N(C)C)n1 + chlorine, ClCl → CCc1c[nH]c(N(C)CCl)n1 + hydrogen chloride, Cl: -140; -137
CCc1c[nH]c(N(C)C)n1 + chlorine, ClCl → CCc1nc(N(C)C)[nH]c1Cl + hydrogen chloride, Cl: -113; -112
CCc1c[nH]c(N)n1 + chlorine, ClCl → CC(Cl)c1c[nH]c(N)n1 + hydrogen chloride, Cl: -129; -126
CCc1c[nH]c(N)n1 + methane, C → ethane, CC + Cc1c[nH]c(N)n1: 11; 7
CCc1c[nH]c(N)n1 + chlorine, ClCl → Nc1nc(CCCl)c[nH]1 + hydrogen chloride, Cl: -123; -122
CCc1c[nH]c(N)n1 + chlorine, ClCl → CCc1nc(N)[nH]c1Cl + hydrogen chloride, Cl: -112; -111
CCc1c[nH]c(N)n1 + nitric acid, O[N+](=O)[O-] → CCc1nc(N)[nH]c1[N+](=O)[O-] + water, O: -134; -127
CCc1c[nH]c(O)n1 + chlorine, ClCl → CCc1nc(O)[nH]c1Cl + hydrogen chloride, Cl: -111; -109
CCc1c[nH]c(O)n1 + nitric acid, O[N+](=O)[O-] → CCc1nc(O)[nH]c1[N+](=O)[O-] + water, O: -128; -121
CCc1c[nH]c(O)n1 + chlorine, ClCl → Oc1nc(CCCl)c[nH]1 + hydrogen chloride, Cl: -122; -121
CCc1c[nH]c(O)n1 + chlorine, ClCl → CC(Cl)c1c[nH]c(O)n1 + hydrogen chloride, Cl: -128; -125
CCc1c[nH]c(O)n1 + methane, C → ethane, CC + Cc1c[nH]c(O)n1: 11; 7
CCc1c[nH]c(OC(C)=O)n1 + water, O → acetic acid, CC(=O)O + CCc1c[nH]c(O)n1: -16; -22
CCc1c[nH]c(OC(C)=O)n1 + chlorine, ClCl → CCc1nc(OC(C)=O)[nH]c1Cl + hydrogen chloride, Cl: -110; -109
CCc1c[nH]c(OC(C)=O)n1 + chlorine, ClCl → CC(=O)Oc1nc(C(C)Cl)c[nH]1 + hydrogen chloride, Cl: -128; -124
CCc1c[nH]c(OC(C)=O)n1 + methane, C → ethane, CC + CC(=O)Oc1nc(C)c[nH]1: 11; 7
CCc1c[nH]c(OC(C)=O)n1 + nitric acid, O[N+](=O)[O-] → CCc1nc(OC(C)=O)[nH]c1[N+](=O)[O-] + water, O: -123; -116
CCc1c[nH]c(OC(C)=O)n1 + chlorine, ClCl → CC(=O)Oc1nc(CCCl)c[nH]1 + hydrogen chloride, Cl: -122; -119
CCc1c[nH]c(S(C)(=O)=O)n1 + nitric acid, O[N+](=O)[O-] → CCc1nc(S(C)(=O)=O)[nH]c1[N+](=O)[O-] + water, O: -110; -103
CCc1c[nH]c(S(C)(=O)=O)n1 + chlorine, ClCl → CCc1nc(S(C)(=O)=O)[nH]c1Cl + hydrogen chloride, Cl: -108; -106
CCc1c[nH]c(S(C)(=O)=O)n1 + chlorine, ClCl → CCc1c[nH]c(S(=O)(=O)CCl)n1 + hydrogen chloride, Cl: -97; -93
CCc1c[nH]c(S(C)(=O)=O)n1 + methane, C → ethane, CC + Cc1c[nH]c(S(C)(=O)=O)n1: 11; 7
CCc1c[nH]c(S(C)(=O)=O)n1 + chlorine, ClCl → CC(Cl)c1c[nH]c(S(C)(=O)=O)n1 + hydrogen chloride, Cl: -126; -121
CCc1c[nH]c(SC)n1 + chlorine, ClCl → CSc1nc(CCCl)c[nH]1 + hydrogen chloride, Cl: -122; -121
CCc1c[nH]c(SC)n1 + chlorine, ClCl → CSc1nc(C(C)Cl)c[nH]1 + hydrogen chloride, Cl: -126; -122
CCc1c[nH]c(SC)n1 + nitric acid, O[N+](=O)[O-] → CCc1nc(SC)[nH]c1[N+](=O)[O-] + water, O: -127; -120
CCc1c[nH]c(SC)n1 + hydrogen peroxide, OO → CCc1c[nH]c(S(C)=O)n1 + water, O: -211; -204
CCc1c[nH]c(SC)n1 + chlorine, ClCl → CCc1nc(SC)[nH]c1Cl + hydrogen chloride, Cl: -111; -110
CCc1c[nH]c(SC)n1 + methane, C → ethane, CC + CSc1nc(C)c[nH]1: 11; 7
CCc1c[nH]c([N+](=O)[O-])n1 + 3 hydrogen, [H][H] → CCc1c[nH]c(N)n1 + 2 water, O: -479; -466
CCc1c[nH]c([N+](=O)[O-])n1 + methane, C → ethane, CC + Cc1c[nH]c([N+](=O)[O-])n1: 11; 7
CCc1c[nH]c([N+](=O)[O-])n1 + chlorine, ClCl → O=[N+]([O-])c1nc(CCCl)c[nH]1 + hydrogen chloride, Cl: -121; -117
CCc1c[nH]c([N+](=O)[O-])n1 + chlorine, ClCl → CC(Cl)c1c[nH]c([N+](=O)[O-])n1 + hydrogen chloride, Cl: -125; -121
CCc1c[nH]c([N+](=O)[O-])n1 + chlorine, ClCl → CCc1nc([N+](=O)[O-])[nH]c1Cl + hydrogen chloride, Cl: -107; -106
CCc1c[nH]c([N+](=O)[O-])n1 + nitric acid, O[N+](=O)[O-] → CCc1nc([N+](=O)[O-])[nH]c1[N+](=O)[O-] + water, O: -105; -99
CCc1c[nH]cn1 + chlorine, ClCl → CCc1nc[nH]c1Cl + hydrogen chloride, Cl: -111; -110
CCc1c[nH]cn1 + nitric acid, O[N+](=O)[O-] → CCc1nc[nH]c1[N+](=O)[O-] + water, O: -124; -117
CCc1c[nH]cn1 + nitric acid, O[N+](=O)[O-] → CCc1c[nH]c([N+](=O)[O-])n1 + water, O: -114; -108
CCc1c[nH]cn1 + chlorine, ClCl → ClCCc1c[nH]cn1 + hydrogen chloride, Cl: -123; -121
CCc1c[nH]cn1 + chlorine, ClCl → CCc1c[nH]c(Cl)n1 + hydrogen chloride, Cl: -116; -114
CCc1c[nH]cn1 + chlorine, ClCl → CC(Cl)c1c[nH]cn1 + hydrogen chloride, Cl: -129; -125
CCc1c[nH]cn1 + methane, C → ethane, CC + Cc1c[nH]cn1: 11; 7
CCc1nc(C(=O)OC)c[nH]1 + nitric acid, O[N+](=O)[O-] → CCc1nc(C(=O)OC)c([N+](=O)[O-])[nH]1 + water, O: -93; -88
CCc1nc(C(=O)OC)c[nH]1 + chlorine, ClCl → COC(=O)c1c[nH]c(C(C)Cl)n1 + hydrogen chloride, Cl: -127; -122
CCc1nc(C(=O)OC)c[nH]1 + chlorine, ClCl → CCc1nc(C(=O)OCCl)c[nH]1 + hydrogen chloride, Cl: -120; -117
CCc1nc(C(=O)OC)c[nH]1 + water, O → CCc1nc(C(=O)O)c[nH]1 + methanol, CO: 11; 8
CCc1nc(C(=O)OC)c[nH]1 + methane, C → CCc1nc(C)c[nH]1 + methyl formate, COC=O: 34; 24
CCc1nc(C(=O)OC)c[nH]1 + chlorine, ClCl → CCc1nc(C(=O)OC)c(Cl)[nH]1 + hydrogen chloride, Cl: -103; -101
CCc1nc(C(C)(C)C)c[nH]1 + methane, C → ethane, CC + CCc1nc(C(C)C)c[nH]1: 23; 17
CCc1nc(C(C)(C)C)c[nH]1 + chlorine, ClCl → CC(C)(C)c1c[nH]c(CCCl)n1 + hydrogen chloride, Cl: -124; -119
CCc1nc(C(C)(C)C)c[nH]1 + nitric acid, O[N+](=O)[O-] → CCc1nc(C(C)(C)C)c([N+](=O)[O-])[nH]1 + water, O: -117; -109
CCc1nc(C(C)(C)C)c[nH]1 + chlorine, ClCl → CCc1nc(C(C)(C)C)c(Cl)[nH]1 + hydrogen chloride, Cl: -104; -101
CCc1nc(C(C)(C)C)c[nH]1 + methane, C → ethane, CC + Cc1nc(C(C)(C)C)c[nH]1: 10; 5
CCc1nc(C(C)(C)C)c[nH]1 + chlorine, ClCl → CCc1nc(C(C)(C)CCl)c[nH]1 + hydrogen chloride, Cl: -123; -120
CCc1nc(C(C)C)c[nH]1 + chlorine, ClCl → CCc1nc(C(C)(C)Cl)c[nH]1 + hydrogen chloride, Cl: -139; -135
CCc1nc(C(C)C)c[nH]1 + chlorine, ClCl → CCc1nc(C(C)C)c(Cl)[nH]1 + hydrogen chloride, Cl: -113; -112
CCc1nc(C(C)C)c[nH]1 + methane, C → ethane, CC + Cc1nc(C(C)C)c[nH]1: 10; 4
CCc1nc(C(C)C)c[nH]1 + chlorine, ClCl → CCc1nc(C(C)CCl)c[nH]1 + hydrogen chloride, Cl: -124; -122
CCc1nc(C(C)C)c[nH]1 + nitric acid, O[N+](=O)[O-] → CCc1nc(C(C)C)c([N+](=O)[O-])[nH]1 + water, O: -128; -121
CCc1nc(C(F)(F)F)c[nH]1 + methane, C → ethane, CC + Cc1nc(C(F)(F)F)c[nH]1: 10; 4
CCc1nc(C(F)(F)F)c[nH]1 + chlorine, ClCl → FC(F)(F)c1c[nH]c(CCCl)n1 + hydrogen chloride, Cl: -124; -119
CCc1nc(C(F)(F)F)c[nH]1 + chlorine, ClCl → CCc1nc(C(F)(F)F)c(Cl)[nH]1 + hydrogen chloride, Cl: -100; -97
CCc1nc(C(F)(F)F)c[nH]1 + chlorine, ClCl → CC(Cl)c1nc(C(F)(F)F)c[nH]1 + hydrogen chloride, Cl: -126; -122
CCc1nc(C(F)(F)F)c[nH]1 + nitric acid, O[N+](=O)[O-] → CCc1nc(C(F)(F)F)c([N+](=O)[O-])[nH]1 + water, O: -95; -88